Relaxed molecules, calculated positions (Å). Atoms in no particular order

Positions:
C1 -2.190 0.504 -0.321
C2 2.085 -0.437 -0.881
H3 -4.177 1.979 -1.689
Br4 -4.607 -0.362 -2.375
H5 2.871 -0.592 2.400
H6 2.537 -0.529 -1.860
O7 -4.019 0.816 1.162
C8 2.881 -0.597 0.256
H9 4.510 -1.993 0.264
C10 2.276 -0.474 1.505
C11 4.343 -0.922 0.138
C12 0.919 -0.203 1.614
C13 -4.529 1.122 -1.121
C14 0.122 -0.041 0.477
H15 4.922 -0.407 0.901
H16 -5.532 1.283 -0.746
H17 0.465 -0.113 2.593
H18 -1.922 0.507 -1.368
C19 -1.296 0.251 0.649
H20 0.144 -0.053 -1.678
C21 0.731 -0.166 -0.777
H22 -1.666 0.269 1.669
C23 -3.595 0.795 0.024
H24 4.731 -0.639 -0.838

Bonds of each atom but hydrogen, with their lengths:
C1: H18 1.081, C19 1.343, C23 1.476
C2: H6 1.082, C8 1.397, C21 1.385
Br4: C13 1.944
O7: C23 1.215
C8: C2 1.397, C10 1.393, C11 1.502
C10: H5 1.081, C8 1.393, C12 1.388
C11: C8 1.502, H9 1.091, H15 1.087, H24 1.088
C12: C10 1.388, C14 1.398, H17 1.083
C13: H3 1.087, Br4 1.944, H16 1.083, C23 1.513
C14: C12 1.398, C19 1.458, C21 1.400
C19: C1 1.343, C14 1.458, H22 1.085
C21: C2 1.385, C14 1.400, H20 1.081
C23: C1 1.476, O7 1.215, C13 1.513

Double bonds: C1=C19, O7=C23
Aromatic bonds: C2:C8, C2:C21, C8:C10, C10:C12, C12:C14, C14:C21

SMILES: Cc1ccc(/C=C/C(=O)CBr)cc1

Atoms in the order of the SMILES: C11, C8, C10, C12, C14, C19, C1, C23, O7, C13, Br4, C21, C2

---

Positions:
H1 0.044 -0.604 -1.732
H2 -3.970 -3.501 -1.879
C3 1.559 0.165 0.235
O4 -0.858 -2.695 -1.404
S5 -2.012 0.223 0.852
H6 -3.632 -2.168 -0.042
H7 -2.571 -3.901 -2.904
C8 2.479 2.042 1.417
C9 2.407 0.671 1.215
F10 4.604 2.929 1.894
H11 -0.822 -1.890 0.783
H12 -3.253 -2.273 -2.932
C13 0.869 2.398 -0.330
F14 2.940 3.714 3.006
H15 -0.071 0.988 -2.515
C16 -1.861 -1.610 0.924
C17 0.787 1.021 -0.544
H18 1.496 -0.903 0.072
C19 -2.065 -2.694 -1.233
F20 3.676 1.731 3.421
S21 -1.914 0.643 -1.123
C22 -0.145 0.455 -1.566
N23 -2.635 -2.304 -0.051
H24 0.257 3.067 -0.920
C25 -3.036 -3.131 -2.297
C26 3.421 2.602 2.439
H27 -2.178 -1.860 1.936
C28 1.712 2.910 0.643
H29 3.002 0.003 1.820
H30 1.771 3.975 0.810

Bonds of each atom but hydrogen, with their lengths:
C3: C9 1.391, C17 1.391, H18 1.082
O4: C19 1.219
S5: C16 1.841, S21 2.022
C8: C9 1.388, C26 1.498, C28 1.393
C9: C3 1.391, C8 1.388, H29 1.080
F10: C26 1.343
C13: C17 1.396, H24 1.082, C28 1.385
F14: C26 1.338
C16: S5 1.841, H11 1.085, N23 1.425, H27 1.090
C17: C3 1.391, C13 1.396, C22 1.494
C19: O4 1.219, N23 1.369, C25 1.505
F20: C26 1.337
S21: S5 2.022, C22 1.833
C22: H1 1.088, H15 1.091, C17 1.494, S21 1.833
N23: H6 1.006, C16 1.425, C19 1.369
C25: H2 1.088, H7 1.085, H12 1.089, C19 1.505
C26: C8 1.498, F10 1.343, F14 1.338, F20 1.337
C28: C8 1.393, C13 1.385, H30 1.080

Double bond: O4=C19
Aromatic bonds: C3:C9, C3:C17, C8:C9, C8:C28, C13:C17, C13:C28

SMILES: CC(=O)NCSSCc1ccc(C(F)(F)F)cc1

Atoms in the order of the SMILES: C25, C19, O4, N23, C16, S5, S21, C22, C17, C3, C9, C8, C26, F20, F14, F10, C28, C13

---

Positions:
C1 -1.694 1.048 -0.256
C2 0.209 0.066 1.033
H3 -0.975 -0.586 -1.474
H4 2.687 0.550 0.087
H5 -0.416 2.022 1.266
C6 -0.572 1.080 0.750
H7 0.674 -1.667 2.119
H8 1.797 -0.432 -1.092
H9 -2.616 1.339 0.254
C10 0.948 -0.975 1.336
H11 -2.698 -0.251 -1.655
H12 -1.509 1.829 -0.998
H13 -2.095 -1.075 -0.213
C14 -1.879 -0.294 -0.941
O15 2.124 -1.331 0.744
H16 3.476 -0.861 -0.669
C17 2.540 -0.462 -0.293

Bonds of each atom but hydrogen, with their lengths:
C1: C6 1.507, H9 1.093, H12 1.093, C14 1.518
C2: C6 1.311, C10 1.312
C6: C1 1.507, C2 1.311, H5 1.085
C10: C2 1.312, H7 1.080, O15 1.364
C14: C1 1.518, H3 1.089, H11 1.087, H13 1.089
O15: C10 1.364, C17 1.415
C17: H4 1.091, H8 1.091, O15 1.415, H16 1.085

Double bonds: C2=C6, C2=C10

SMILES: CCC=C=COC

Atoms in the order of the SMILES: C14, C1, C6, C2, C10, O15, C17